Calculated bond dissociation enthalpies of CC(=O)Nc1cccc2ccc(S)cc12 (gas phase, 298.15 K, machine-learned potential, ±3 kJ/mol)

| bond | radicals formed | bond dissociation enthalpy (kJ/mol) |
| --- | --- | --- |
| C-N | C[C]=O + [NH]c1cccc2ccc(S)cc12 | 323 |
| S-H | CC(=O)Nc1cccc2ccc([S])cc12 + [H] | 330 |
| C-C | [CH3] + O=[C]Nc1cccc2ccc(S)cc12 | 368 |
| C-S | CC(=O)Nc1cccc2cc[c]cc12 + [SH] | 368 |
| N-H | CC(=O)[N]c1cccc2ccc(S)cc12 + [H] | 380 |
| C-H | [CH2]C(=O)Nc1cccc2ccc(S)cc12 + [H] | 409 |
| C-N | CC([NH])=O + Sc1ccc2ccc[c]c2c1 | 454 |
| C-H | CC(=O)Nc1cccc2ccc(S)[c]c12 + [H] | 463 |
| C-H | CC(=O)Nc1c[c]cc2ccc(S)cc12 + [H] | 472 |
| C-H | CC(=O)Nc1[c]ccc2ccc(S)cc12 + [H] | 473 |
| C-H | CC(=O)Nc1cccc2[c]cc(S)cc12 + [H] | 473 |
| C-H | CC(=O)Nc1cccc2c[c]c(S)cc12 + [H] | 474 |
| C-H | CC(=O)Nc1cc[c]c2ccc(S)cc12 + [H] | 476 |